## Acidities (computed, gas phase, 298.15 K, machine-learned potential, ±0.03 eV)

### CC(C)(C)c1ccc2c(C3CC3)c[nH]c2c1

ion formed: atom; deprotonation enthalpy (eV)
- CC(C)(C)c1ccc2c(C3CC3)c[n-]c2c1: N; 15.136

### CC(C)(C)c1ccc2c(C=O)c[nH]c2c1

- CC(C)(C)c1ccc2c(C=O)c[n-]c2c1: N; 14.512

### CC(C)(C)c1ccc2c(CO)c[nH]c2c1

- CC(C)(C)c1ccc2c(CO)c[n-]c2c1: N; 14.928
- CC(C)(C)c1ccc2c(C[O-])c[nH]c2c1: O; 16.180